Vibrations (computed, isolated molecules, harmonic)

COc1cc(CN)cc(Br)c1/C=N/O, C9H11BrN2O2:

Frequencies (harmonic, cm-1): 38, 51, 74, 96, 117, 139, 170, 178, 195, 212, 258, 263, 289, 303, 353, 379, 404, 419, 478, 548, 559, 573, 616, 664, 747, 800, 845, 878, 890, 896, 946, 958, 985, 1017, 1079, 1090, 1171, 1180, 1183, 1209, 1220, 1243, 1287, 1302, 1307, 1344, 1421, 1436, 1446, 1490, 1507, 1509, 1513, 1524, 1605, 1650, 1660, 1683, 3002, 3030, 3058, 3101, 3143, 3162, 3199, 3231, 3504, 3594, 3842
Zero-point energy: 121.9 kcal/mol
Entropy at 298.15 K (vibrations below 60 cm^-1 counted as 60): 512.3 J/(mol K)
Rotational constants (GHz): 0.622, 0.374, 0.238

COc1cc(CN)cc(Br)c1/C=N\O, C9H11BrN2O2:

Frequencies (harmonic, cm-1): 41, 54, 59, 90, 137, 142, 166, 186, 190, 201, 255, 284, 288, 316, 351, 389, 411, 475, 516, 551, 571, 607, 635, 696, 736, 814, 845, 870, 878, 889, 889, 955, 958, 1017, 1079, 1088, 1170, 1180, 1183, 1208, 1218, 1238, 1299, 1306, 1328, 1349, 1383, 1423, 1444, 1490, 1506, 1507, 1513, 1521, 1608, 1649, 1660, 1698, 3003, 3029, 3059, 3100, 3162, 3186, 3199, 3230, 3502, 3592, 3843
Zero-point energy: 122.1 kcal/mol
Entropy at 298.15 K (vibrations below 60 cm^-1 counted as 60): 510.3 J/(mol K)
Rotational constants (GHz): 0.658, 0.388, 0.261

COc1cc(CNC(C)=O)c(F)nc1S, C9H11FN2O2S:

Frequencies (harmonic, cm-1): 21, 41, 56, 70, 78, 104, 168, 173, 204, 225, 247, 263, 272, 310, 333, 395, 408, 424, 429, 468, 496, 532, 600, 622, 633, 657, 709, 732, 779, 826, 860, 917, 950, 1000, 1033, 1042, 1061, 1102, 1129, 1182, 1204, 1219, 1251, 1271, 1287, 1332, 1345, 1393, 1408, 1440, 1467, 1480, 1481, 1494, 1497, 1507, 1518, 1552, 1618, 1653, 1735, 2726, 3031, 3059, 3086, 3104, 3144, 3145, 3148, 3166, 3224, 3658
Zero-point energy: 123.2 kcal/mol
Entropy at 298.15 K (vibrations below 60 cm^-1 counted as 60): 526.6 J/(mol K)
Rotational constants (GHz): 0.787, 0.341, 0.264